Geometry of CC(C)(C)c1cnc(NC(=O)[C@@H]2CO[C@H]3CNCC[C@@H]32)[nH]1, C15H24N4O2 (calculated, isolated molecules, Å, at the energy minimum)

Rotational constants (GHz): 0.637, 0.139, 0.135

45
CC(C)(C)c1cnc(NC(=O)[C@@H]2CO[C@H]3CNCC[C@@H]32)[nH]1
H -2.949 -1.575 1.235
O -2.232 -3.890 -0.786
C -2.487 -0.347 -1.688
C -2.710 -1.644 -0.937
N -1.111 0.094 1.433
H -3.720 -3.210 -2.932
C 3.281 2.261 1.390
H -2.821 0.315 -3.731
C -2.194 -1.859 0.502
H 3.824 0.148 1.430
H 3.633 3.475 3.153
C -3.032 -0.555 -3.111
C 4.117 1.085 1.906
H 3.998 0.970 2.983
O 0.154 -1.389 0.280
H 3.148 1.492 -0.646
H 3.167 4.402 1.721
C -2.658 -2.974 -3.035
C 1.832 2.036 1.698
C 0.893 2.769 2.370
H 2.898 3.234 -0.512
H -2.994 0.498 -1.215
H -1.419 -0.112 -1.729
H 1.023 3.716 2.862
C -0.124 1.040 1.688
H -4.119 -0.654 -3.055
H -2.568 -3.907 1.228
C -0.934 -1.058 0.733
C 3.472 2.393 -0.125
H -3.783 -1.862 -0.923
N -2.521 -1.736 -3.804
H -0.974 -2.584 -1.772
H 4.526 2.556 -0.358
H -0.882 -3.577 0.753
H 5.172 1.253 1.688
C -2.046 -2.796 -1.664
N -0.340 2.138 2.361
C 3.743 3.546 2.071
H 1.472 0.111 0.740
H -2.186 -3.786 -3.585
N 1.150 0.912 1.259
H 4.793 3.727 1.844
C -1.930 -3.387 0.517
H -2.018 0.327 1.799
H -1.546 -1.594 -4.036